# Geometry (calculated, gas phase, Å, at the energy minimum)

33
C11H19NO2
C -0.745 -1.037 1.661
H -3.097 -2.482 2.639
H -0.624 -2.065 1.308
H 2.969 0.059 0.275
C 1.661 1.665 -2.502
C 2.157 0.529 -0.284
H -1.451 -0.063 3.456
C 0.421 0.959 -3.048
H 2.013 1.518 0.167
C 2.595 0.733 -1.733
H 2.674 -0.228 -2.246
H 0.424 0.758 1.785
H -0.446 1.219 -0.801
H -0.401 1.674 -3.167
H -1.905 0.651 1.031
C 0.546 -0.280 1.453
O -3.007 -1.077 1.148
C -2.903 -1.414 2.545
C -1.475 -1.052 2.995
H 0.636 0.531 -4.025
H -1.075 -1.771 3.706
H 3.595 1.171 -1.721
H 1.094 -1.339 -0.337
H 1.371 -0.703 2.029
H 1.371 2.487 -1.843
C 0.900 -0.303 -0.042
H 2.182 2.119 -3.346
H -3.665 -0.869 3.102
C -0.281 0.131 -0.922
C -1.813 -0.428 0.788
N -1.480 -0.628 -0.597
O -0.006 -0.148 -2.275
H -2.233 -0.317 -1.200
SMILES: C1CC[C@H]2C[C@H]3CCO[C@@H]3N[C@@H]2OC1

33
C11H19NO2
H -0.254 0.172 1.800
N 1.493 -1.216 0.389
C -1.999 -1.444 -2.142
C -1.932 0.083 -2.154
H -2.982 -1.783 -2.475
H 1.675 2.507 2.123
H -1.383 -3.087 -0.878
H -0.045 0.135 -3.154
C 0.416 -1.031 -0.558
H -2.669 -2.088 -0.195
H 2.787 1.149 3.726
O 2.170 -0.391 2.487
H -1.004 1.599 0.088
C 0.409 0.414 -1.071
H 0.250 2.190 3.119
H -0.534 1.682 -2.500
H 1.432 0.618 -1.398
C -1.743 -2.058 -0.767
C 1.034 1.722 2.527
H -2.500 0.452 -3.009
C 1.859 0.717 3.353
H 0.567 2.352 -0.135
C 0.068 1.402 0.071
H 0.563 -1.733 -1.385
C -0.502 0.612 -2.282
H 2.527 0.562 0.702
O -0.850 -1.319 0.048
C 1.742 -0.036 1.192
H -1.281 -1.830 -2.870
H 1.282 -1.993 1.004
C 0.521 0.831 1.407
H -2.415 0.485 -1.261
H 1.293 0.324 4.196
SMILES: C1CC[C@H]2C[C@@H]3CCO[C@H]3N[C@H]2OC1

19
C8H9NO
H 3.774 0.237 -1.216
H -2.947 0.259 1.839
C 0.521 -1.658 -0.862
C -0.637 1.309 1.023
C 2.837 -0.293 -1.102
C 0.550 -0.355 -0.362
N 2.814 -1.544 -1.575
H -3.668 1.881 1.969
C 1.756 0.337 -0.506
O -1.686 1.889 1.636
H 0.270 1.857 1.231
H 1.638 -3.208 -1.837
C -2.946 1.273 1.436
C -0.649 0.204 0.263
H -1.567 -0.344 0.107
H -0.381 -2.251 -0.791
H -3.197 1.243 0.375
H 1.860 1.362 -0.179
C 1.658 -2.198 -1.449
SMILES: CO/C=C/c1ccncc1

18
C8H5NO4
O -1.535 0.217 -1.529
O 4.117 -0.375 1.696
C 2.055 -0.168 0.608
C -0.098 -0.033 0.353
O 1.472 -0.258 1.815
C -1.438 0.089 -0.176
C -3.600 0.256 -0.678
O 4.107 -0.156 -0.543
H -2.877 0.023 1.448
H 5.067 -0.403 1.526
H -3.108 0.425 -2.852
C -2.860 0.316 -1.813
N 0.103 -0.171 1.648
H 1.287 0.074 -1.424
H -4.671 0.311 -0.614
C 1.126 -0.025 -0.367
C 3.524 -0.230 0.505
C -2.671 0.107 0.396
SMILES: O=C(O)c1cc(-c2ccco2)no1

28
C11H16S
H -1.273 -2.173 -0.314
C 1.840 1.826 -1.779
C 0.492 1.554 -1.578
H 2.569 3.824 -1.489
H 0.719 -1.599 -0.335
H -2.888 -1.611 0.064
H -3.413 -0.654 2.325
C -2.422 -0.198 2.288
C 2.280 3.163 -2.307
C 2.780 0.847 -1.449
C -1.440 -1.129 1.591
S -1.677 0.103 -0.930
C 2.366 -0.370 -0.928
H 3.833 1.043 -1.601
H -0.448 -0.670 1.612
H 3.140 3.058 -2.966
H -2.333 -2.985 2.254
H 3.098 -1.124 -0.676
H -1.109 -2.348 3.351
H -0.247 2.306 -1.827
H -2.106 0.002 3.311
C -1.830 -1.348 0.130
C -1.368 -2.476 2.301
H -0.622 -3.128 1.845
C 1.015 -0.640 -0.732
H -2.503 0.753 1.763
C 0.067 0.326 -1.062
H 1.480 3.649 -2.861
SMILES: Cc1cccc(SCC(C)C)c1

33
C11H20O2
C 2.078 -2.467 1.154
H -0.660 -0.231 -3.131
C 0.175 -0.881 0.884
H -1.960 -0.928 -2.172
C -1.724 0.660 0.356
H -1.209 -0.119 2.301
H 2.113 0.993 1.313
H -1.605 3.365 -2.594
C -1.057 1.237 -0.875
C 1.402 -1.015 3.074
C -1.700 -0.102 -2.832
C -1.876 1.259 -2.149
H 2.378 -1.188 3.526
O 0.087 1.639 -0.838
C -1.455 2.395 -3.066
H 3.455 -0.145 1.488
H 3.060 -2.611 1.606
O -0.196 -1.567 -0.046
H -2.927 1.371 -1.867
H -2.034 2.368 -3.989
H -2.325 -0.154 -3.723
H -2.354 -0.179 0.061
H 2.563 -0.041 -0.038
H -0.091 1.089 1.697
H -2.389 1.433 0.752
H 1.421 -3.268 1.492
C 1.528 -1.103 1.552
H 2.173 -2.549 0.074
C 2.468 -0.001 1.046
C -0.708 0.243 1.400
H -0.400 2.304 -3.315
H 1.055 -0.035 3.400
H 0.715 -1.770 3.459
SMILES: CC(C)C(=O)CCC(=O)C(C)(C)C